# Calculated proton affinity by substituent (isolated molecules, 298.15 K, ±2 kJ/mol)

substituent: molecule, product, proton affinity (kJ/mol)
H: CC(CC=O)C(C)(C)C, CC(CC=[OH+])C(C)(C)C, 805.7
chloromethyl: CC(C)(C)C(CC=O)CCCl, CC(C)(C)C(CC=[OH+])CCCl, 834.6
allyl: C=CCCC(CC=O)C(C)(C)C, C=CCCC(CC=[OH+])C(C)(C)C, 847.4
propynyl: CC#CCC(CC=O)C(C)(C)C, CC#CCC(CC=[OH+])C(C)(C)C, 855.8
formyl: CC(C)(C)C(CC=O)CC=O, CC(C)(C)C(CC=O)CC=[OH+], 874.1
carboxy: CC(C)(C)C(CC=O)CC(=O)O, CC(C)(C)C(CC=[OH+])CC(=O)O, 880.2